Electron affinities of radicals, calculated (gas phase, 298.15 K, ±2 kJ/mol):

{"radical": "[CH2]S(=O)(=O)C1CCN([N+](=O)[O-])C1", "anion": "[CH2-]S(=O)(=O)C1CCN([N+](=O)[O-])C1", "electron_affinity_kj_per_mol": 277}
{"radical": "CS(=O)(=O)[C]1CCN([N+](=O)[O-])C1", "anion": "CS(=O)(=O)[C-]1CCN([N+](=O)[O-])C1", "electron_affinity_kj_per_mol": 249}
{"radical": "C=CN1CCN([O])CC1", "anion": "C=CN1CCN([O-])CC1", "electron_affinity_kj_per_mol": 80}
{"radical": "[CH2]C(=O)NC1CCC(=O)C(F)C1", "anion": "[CH2-]C(=O)NC1CCC(=O)C(F)C1", "electron_affinity_kj_per_mol": 183}
{"radical": "CC(=O)[N]C1CCC(=O)C(F)C1", "anion": "CC(=O)[N-]C1CCC(=O)C(F)C1", "electron_affinity_kj_per_mol": 305}
{"radical": "CC(=O)NC1C[CH]C(=O)C(F)C1", "anion": "CC(=O)NC1C[CH-]C(=O)C(F)C1", "electron_affinity_kj_per_mol": 216}
{"radical": "CC(=O)NC1CCC(=O)[C](F)C1", "anion": "CC(=O)NC1CCC(=O)[C-](F)C1", "electron_affinity_kj_per_mol": 184}
{"radical": "[NH]CC1CCN(C=O)C1", "anion": "[NH-]CC1CCN(C=O)C1", "electron_affinity_kj_per_mol": 121}
{"radical": "NC[CH]C(=O)Nc1cccc(C(N)=O)c1", "anion": "NC[CH-]C(=O)Nc1cccc(C(N)=O)c1", "electron_affinity_kj_per_mol": 217}
{"radical": "NCCC(=O)[N]c1cccc(C(N)=O)c1", "anion": "NCCC(=O)[N-]c1cccc(C(N)=O)c1", "electron_affinity_kj_per_mol": 300}
{"radical": "[NH]C(=O)c1cccc(NC(=O)CCN)c1", "anion": "[NH-]C(=O)c1cccc(NC(=O)CCN)c1", "electron_affinity_kj_per_mol": 300}